Bonds broken and formed (computed, gas phase, 298.15 K, bond dissociation enthalpies in kJ/mol, ±2 kJ/mol):

CC(C)(C)CNC(=O)NCS + methane, C → CC(=O)NCS + CC(C)(C)CN: ΔH 50 kJ/mol
  broken: C-N in CC(C)(C)CNC(=O)NCS 401, C-H in methane, C 438
  formed: C-C in CC(=O)NCS 375, N-H in CC(C)(C)CN 414

CC(C)(C)CNC(=O)NCS(C)(=O)=O + ammonia, N → methylamine, CN + CC(C)CNC(=O)NCS(C)(=O)=O: ΔH 59 kJ/mol
  broken: C-C in CC(C)(C)CNC(=O)NCS(C)(=O)=O 369, N-H in ammonia, N 449
  formed: C-N in methylamine, CN 352, C-H in CC(C)CNC(=O)NCS(C)(=O)=O 407